## Enthalpies of isomers of C9H11BrN2O2 (computed, isolated molecules, 298.15 K, from a machine-learned potential, ±3 kJ/mol)

isomer: relative enthalpy (kJ/mol)
NCC[C@@H](Br)c1ccc([N+](=O)[O-])cc1: 264
NC[C@@H](Br)Cc1ccc([N+](=O)[O-])cc1: 256
COc1cc(CN)cc(Br)c1/C=N/O: 235
N[C@@H](Br)C(=O)NCOc1ccccc1: 0